Calculated positions (Å), relaxed molecules. Atoms in the order of the SMILES, hydrogens last

## C=C/C=C(/CF)C(=O)Br

15
C=C/C=C(/CF)C(=O)Br
C 2.166 1.238 1.447
C 0.900 1.049 1.046
C 0.583 -0.007 0.108
C -0.618 -0.360 -0.404
C -0.721 -1.494 -1.391
F 0.519 -2.074 -1.576
C -1.846 0.355 -0.016
O -1.985 1.203 0.801
Br -3.446 -0.214 -1.034
H 2.422 2.020 2.144
H 2.967 0.607 1.085
H 0.108 1.679 1.417
H 1.428 -0.592 -0.236
H -1.074 -1.144 -2.360
H -1.400 -2.267 -1.032

Angles: C1–C2–C3 120°, C2–C3–C4 129°, C3–C4–C5 120°, C3–C4–C7 121°, C5–C4–C7 119°, C4–C5–F6 110°, C4–C7–O8 129°, C4–C7–Br9 114°, O8–C7–Br9 118°

C3=C4 Z: C2 and C7 on the same side

## COc1ccc([C@H](O)/C=C\C(=O)CF)cc1

29
COc1ccc([C@H](O)/C=C\C(=O)CF)cc1
C -4.784 -2.614 0.490
O -3.478 -2.968 0.082
C -2.518 -2.011 0.198
C -2.742 -0.722 0.666
C -1.678 0.181 0.742
C -0.400 -0.189 0.358
C 0.758 0.774 0.409
O 0.342 1.980 1.019
C 1.297 1.040 -0.983
C 2.484 1.600 -1.272
C 3.430 2.063 -0.248
O 3.128 2.300 0.911
C 4.875 2.291 -0.642
F 5.141 1.879 -1.931
C -0.190 -1.490 -0.107
C -1.231 -2.394 -0.190
H -5.174 -1.787 -0.107
H -4.806 -2.339 1.546
H -5.397 -3.494 0.331
H -3.725 -0.403 0.976
H -1.850 1.182 1.108
H 1.561 0.322 1.003
H 1.162 2.451 1.215
H 0.662 0.743 -1.809
H 2.791 1.711 -2.301
H 5.095 3.355 -0.562
H 5.513 1.739 0.046
H 0.804 -1.801 -0.405
H -1.075 -3.403 -0.544

Angles: C1–O2–C3 117°, O2–C3–C4 125°, O2–C3–C16 116°, C4–C3–C16 120°, C3–C4–C5 120°, C4–C5–C6 121°, C5–C6–C7 122°, C5–C6–C15 119°, C7–C6–C15 119°, C6–C7–O8 109°, C6–C7–C9 111°, O8–C7–C9 111°, C7–C9–C10 126°, C9–C10–C11 123°, C10–C11–O12 124°, C10–C11–C13 119°, O12–C11–C13 117°, C11–C13–F14 112°, C6–C15–C16 121°, C3–C16–C15 120°

C7 [C@H]: H22, O8, C9 anticlockwise seen from C6
C9=C10 Z: C7 and C11 on the same side

## O=[N+]([O-])[C@H]1C[C@H]1CF

14
O=[N+]([O-])[C@H]1C[C@H]1CF
O -1.505 -2.190 0.944
N -0.810 -1.191 1.026
O 0.059 -1.003 1.867
C -1.054 -0.149 0.024
C -0.567 1.236 0.300
C 0.103 0.418 -0.761
C 1.510 -0.052 -0.574
F 1.708 -1.213 -1.307
H -1.985 -0.333 -0.483
H -1.208 2.052 0.008
H -0.029 1.354 1.229
H -0.155 0.639 -1.787
H 1.731 -0.268 0.467
H 2.203 0.699 -0.951

Angles: O1–N2–O3 125°, O1–N2–C4 116°, O3–N2–C4 119°, N2–C4–C5 119°, N2–C4–C6 120°, C5–C4–C6 60°, C4–C5–C6 61°, C4–C6–C5 60°, C4–C6–C7 123°, C5–C6–C7 120°, C6–C7–F8 109°

## O=C(O)COCOCS

17
O=C(O)COCOCS
O 0.710 0.451 3.662
C 0.225 0.832 2.636
O -0.902 1.557 2.591
C 0.861 0.557 1.279
O -0.013 0.878 0.207
C -0.806 -0.219 -0.197
O -0.052 -1.214 -0.817
C 0.498 -0.829 -2.058
S -0.715 -0.598 -3.383
H -1.069 1.760 1.659
H 1.740 1.192 1.192
H 1.179 -0.482 1.242
H -1.551 0.192 -0.877
H -1.277 -0.698 0.662
H 1.026 0.121 -1.978
H 1.195 -1.613 -2.333
H -1.051 -1.889 -3.485

Angles: O1–C2–O3 123°, O1–C2–C4 122°, O3–C2–C4 115°, C2–C4–O5 112°, C4–O5–C6 113°, O5–C6–O7 112°, C6–O7–C8 114°, O7–C8–S9 115°

## CN(C)N[C@H](C(=O)O)C(C)(C)C

30
CN(C)N[C@H](C(=O)O)C(C)(C)C
C 1.099 -2.563 1.192
N 0.912 -1.947 -0.113
C 2.023 -2.275 -0.988
N 0.895 -0.505 0.094
C -0.489 -0.063 -0.007
C -1.027 -0.385 -1.390
O -0.401 -0.253 -2.413
O -2.295 -0.831 -1.369
C -0.621 1.439 0.341
C -0.297 1.608 1.825
C -2.054 1.904 0.087
C 0.340 2.286 -0.492
H 0.289 -2.264 1.853
H 1.069 -3.645 1.075
H 2.051 -2.267 1.650
H 2.980 -1.908 -0.589
H 1.849 -1.840 -1.971
H 2.081 -3.356 -1.089
H 1.386 -0.107 -0.701
H -1.077 -0.630 0.715
H -2.543 -0.990 -2.289
H -1.017 1.068 2.442
H -0.345 2.663 2.097
H 0.700 1.233 2.048
H -2.301 1.891 -0.975
H -2.174 2.926 0.445
H -2.774 1.272 0.609
H 1.379 2.061 -0.249
H 0.173 3.342 -0.276
H 0.190 2.130 -1.560

Angles: C1–N2–C3 110°, C1–N2–N4 107°, C3–N2–N4 109°, N2–N4–C5 108°, N4–C5–C6 110°, N4–C5–C9 111°, C6–C5–C9 112°, C5–C6–O7 124°, C5–C6–O8 113°, O7–C6–O8 123°, C5–C9–C10 108°, C5–C9–C11 110°, C5–C9–C12 111°, C10–C9–C11 109°, C10–C9–C12 110°, C11–C9–C12 109°

C5 [C@H]: H20, C6, C9 anticlockwise seen from N4

## COC/C=C/C=N/CF

19
COC/C=C/C=N/CF
C -2.815 -1.230 0.841
O -2.963 -0.899 -0.524
C -2.190 0.227 -0.889
C -0.721 -0.061 -0.875
C 0.173 0.642 -0.171
C 1.595 0.332 -0.193
N 2.416 1.022 0.496
C 3.798 0.696 0.465
F 4.122 -0.380 -0.353
H -3.485 -2.061 1.039
H -3.092 -0.385 1.479
H -1.791 -1.527 1.079
H -2.411 1.074 -0.230
H -2.510 0.484 -1.899
H -0.392 -0.904 -1.475
H -0.132 1.478 0.447
H 1.919 -0.505 -0.812
H 4.356 1.556 0.100
H 4.122 0.441 1.473

Angles: C1–O2–C3 112°, O2–C3–C4 112°, C3–C4–C5 124°, C4–C5–C6 122°, C5–C6–N7 120°, C6–N7–C8 119°, N7–C8–F9 115°

C4=C5 E: C3 and C6 on opposite sides
C6=N7 E: C5 and C8 on opposite sides